**Electron affinities of radicals (calculated, isolated molecules, 298.15 K, ±0.6 kcal/mol)**

radical: anion, electron affinity (kcal/mol)
[C]#CCC(c1ccccc1)c1ccncc1: [C-]#CCC(c1ccccc1)c1ccncc1, 76.0